Calculated acidities (gas phase, 298.15 K, from a machine-learned potential, ±0.4 kcal/mol)

N=CCC(=O)O:

| ion formed | atom | deprotonation enthalpy (kcal/mol) |
| --- | --- | --- |
| N=CCC(=O)[O-] | O | 338.0 |
| N=C[CH-]C(=O)O | C | 340.6 |

N=CCCO:

| ion formed | atom | deprotonation enthalpy (kcal/mol) |
| --- | --- | --- |
| N=CCC[O-] | O | 370.1 |

N=CCN:

| ion formed | atom | deprotonation enthalpy (kcal/mol) |
| --- | --- | --- |
| N=CC[NH-] | N | 385.6 |

N=CO:

| ion formed | atom | deprotonation enthalpy (kcal/mol) |
| --- | --- | --- |
| N=C[O-] | O | 349.9 |